# Heats of reaction (computed, isolated molecules, 298.15 K, ±0.02 eV)

reaction: type | heat of reaction (eV) | ΔG (eV) | log10 K
- C#CCCCCF + chlorine, ClCl -> C#CC(Cl)CCCF + hydrogen chloride, Cl: chlorination of a saturated carbon | -1.162 | -1.134 | 19.2
- C#CCCCCF + chlorine, ClCl -> C#CCCCC(F)Cl + hydrogen chloride, Cl: chlorination of a saturated carbon | -1.360 | -1.328 | 22.4
- C#CCCCCO -> C#CCCC=C + water, O: loss of water | 0.384 | -0.133 | 2.2
- C#CCCCCO + hydrogen, [H][H] -> C=CCCCCO: hydrogenation of the C#C bond to C=C | -1.705 | -1.365 | 23.1